**Conformers (computed, gas phase, atoms numbered as in the SMILES, hydrogens last, machine-learned potential, ±0.4 kJ/mol)**

FC(F)[C@@H]1CC[C@@H](OC(F)(F)F)CC1

conformer	shape	energy above the lowest (kJ/mol)
1	F1-C2-C4-C5 -60°; C6-C7-O8-C9 -135°; C7-O8-C9-F10 63°; C2 on C4 equatorial; O8 on C7 equatorial	0.00
2	F1-C2-C4-C5 -178°; C6-C7-O8-C9 87°; C7-O8-C9-F10 -47°; C2 on C4 equatorial; O8 on C7 equatorial	12.12
3	F1-C2-C4-C5 61°; C6-C7-O8-C9 -100°; C7-O8-C9-F10 178°	22.39
4	F1-C2-C4-C5 64°; C6-C7-O8-C9 -139°; C7-O8-C9-F10 -56°	23.15
5	F1-C2-C4-C5 68°; C6-C7-O8-C9 -98°; C7-O8-C9-F10 176°	23.36

C=CO[C@H](/C=C/C(C)=O)CF

conformer	shape	energy above the lowest (kJ/mol)
1	C1-C2-O3-C4 0°; C2-O3-C4-C5 -74°; O3-C4-C5-C6 139°; C5-C6-C7-C8 0°; O3-C4-C10-F11 70°	0.00
2	C1-C2-O3-C4 -1°; C2-O3-C4-C5 -156°; O3-C4-C5-C6 4°; C5-C6-C7-C8 178°; O3-C4-C10-F11 -171°	2.74
3	C1-C2-O3-C4 172°; C2-O3-C4-C5 -80°; O3-C4-C5-C6 -2°; C5-C6-C7-C8 -1°; O3-C4-C10-F11 -178°	3.59
4	C1-C2-O3-C4 1°; C2-O3-C4-C5 -159°; O3-C4-C5-C6 130°; C5-C6-C7-C8 1°; O3-C4-C10-F11 68°	3.62
5	C1-C2-O3-C4 6°; C2-O3-C4-C5 -81°; O3-C4-C5-C6 -4°; C5-C6-C7-C8 2°; O3-C4-C10-F11 69°	4.02

C=CO[C@H](/C=C\C(C)=O)CF

conformer	shape	energy above the lowest (kJ/mol)
1	C1-C2-O3-C4 2°; C2-O3-C4-C5 -76°; O3-C4-C5-C6 162°; C5-C6-C7-C8 -171°; O3-C4-C10-F11 -65°	0.00
2	C1-C2-O3-C4 1°; C2-O3-C4-C5 -159°; O3-C4-C5-C6 155°; C5-C6-C7-C8 -168°; O3-C4-C10-F11 67°	1.50
3	C1-C2-O3-C4 -160°; C2-O3-C4-C5 -164°; O3-C4-C5-C6 154°; C5-C6-C7-C8 -168°; O3-C4-C10-F11 66°	6.86
4	C1-C2-O3-C4 163°; C2-O3-C4-C5 -71°; O3-C4-C5-C6 152°; C5-C6-C7-C8 -165°; O3-C4-C10-F11 70°	9.64
5	C1-C2-O3-C4 169°; C2-O3-C4-C5 -76°; O3-C4-C5-C6 116°; C5-C6-C7-C8 155°; O3-C4-C10-F11 -180°	10.80

CC(=O)c1nccn1P(C)C

conformer	shape	energy above the lowest (kJ/mol)
1	C1-C2-C4-N5 9°; C7-N8-P9-C10 3°	0.00
2	C1-C2-C4-N5 1°; C7-N8-P9-C10 -127°	1.02